Geometry, calculated (isolated molecules, Å, at the energy minimum)

20
C5H10O3S2
H 3.1993 -0.8928 -1.1984
O -1.9021 1.2317 2.6077
H -0.5054 1.8285 0.2063
H -1.9225 -2.3052 0.8698
H 1.4825 -0.4607 0.7111
H 3.3212 0.1373 -2.6488
S -1.2323 0.2607 1.7965
O 1.0565 1.8439 -1.9573
C 2.6484 -0.2640 -1.8957
H 0.5768 1.6699 1.6009
C 0.8743 0.1629 0.0572
H 0.2703 -0.4662 -0.5991
C -2.3647 -0.2833 0.5683
H -2.9305 0.5012 0.0855
C -2.5160 -1.5814 0.3287
S 1.9573 1.1375 -1.0151
H 1.8372 -0.8130 -2.3703
C 0.0070 1.1160 0.8534
H -3.2413 -1.9320 -0.3909
O -0.6160 -0.8910 2.3904

Structure: C=CS(=O)(=O)CC[S@@](C)=O

17
C4H7NO4S
O -1.0414 -2.4066 1.0415
H 1.5454 -1.2793 1.0902
N 0.8002 1.1055 -1.2652
O 0.9341 2.2582 -0.8962
H -0.7975 0.6892 -2.5080
C 0.7637 -0.5758 1.3395
H -1.2431 1.2844 -0.8892
C -0.7530 -0.8296 -0.9873
O -1.7731 -0.0326 1.2613
H 0.1056 1.1947 2.2450
S -0.8409 -1.0133 0.7853
H 1.9198 0.8145 2.4029
C 0.9415 0.5429 2.0346
O 1.7101 0.3337 -1.5256
C -0.6033 0.6040 -1.4410
H 0.0441 -1.4659 -1.3639
H -1.7124 -1.2240 -1.3240

Structure: C=CS(=O)(=O)CC[N+](=O)[O-]

18
C4H10O2SSi
Si -2.1538 -0.3448 -1.9180
H 2.5962 -0.7752 0.4159
C 2.0552 0.0861 0.7827
H -1.3520 1.0940 -0.0884
H -2.4965 0.7483 -2.8465
H 3.4226 1.5715 0.2062
H -3.3771 -0.8210 -1.2431
O 0.8159 -1.3941 2.4942
C -0.5297 -0.8386 0.3408
S 0.5591 -0.2777 1.6319
H -0.0303 -1.6834 -0.1354
H -0.0362 0.6363 -1.1537
O 0.0302 0.9468 2.1599
H 1.8923 2.1483 1.0949
H -1.5687 -1.4667 -2.6803
H -1.3863 -1.2268 0.8962
C 2.4806 1.3408 0.6820
C -0.9216 0.2561 -0.6391

Structure: C=CS(=O)(=O)CC[SiH3]

28
C11H14O2S
C 1.8930 0.9579 1.0063
H 2.1830 -1.2115 1.1432
H 2.3300 1.7687 0.4261
H 3.6560 -0.2970 0.7984
H -0.1884 -3.1591 -1.8516
H 0.0367 -0.4708 2.3913
H -4.2444 -0.2858 0.3270
S 2.4932 -0.7329 -1.1262
C 0.7808 -2.7227 -1.6580
C -1.5692 1.6025 -0.4255
H 1.6590 -3.3494 -1.7206
C -0.4081 0.1173 1.5977
H -4.1194 0.9880 -0.8887
H 0.0680 -0.7385 -1.2940
C 2.5818 -0.3461 0.6139
C -3.8634 0.7155 0.1333
C -1.7758 0.0395 1.3732
H 2.1240 1.1426 2.0572
H -2.3849 -0.6066 1.9924
O 2.5430 0.5019 -1.8576
C 0.4016 0.9343 0.8079
O 3.4654 -1.7598 -1.3688
H -4.3856 1.4020 0.8008
C -0.1973 1.6792 -0.2043
C -2.3793 0.7814 0.3561
H -2.0136 2.1826 -1.2239
C 0.8948 -1.4318 -1.3632
H 0.4190 2.2984 -0.8423

Structure: C=CS(=O)(=O)CCc1ccc(C)cc1